Isomers, computed (isolated molecules, 298.15 K)

C7H14N2O3 (±0.9 kJ/mol):

isomer: relative enthalpy (kJ/mol)
COC/N=C(/CNC(C)=O)OC: 6
COC/N=C(\CNC(C)=O)OC: 0

C7H13NO (±0.8 kJ/mol):

C[C@@H]1CC[C@H]2OC[C@@H]2N1: 46
C[C@@H]1CC[C@H]2OC[C@H]2N1: 2
C[C@@H]1CC[C@@H]2OC[C@@H]2N1: 0
C[C@@H]1CC[C@@H]2OC[C@H]2N1: 58

C12H11NO2S (±1.1 kJ/mol):

CS[C@@H]1C(=O)OC[C@@H]1c1ccc(C#N)cc1: 6
CS[C@@H]1C(=O)OC[C@H]1c1ccc(C#N)cc1: 0

C6H6N2O2 (±1.9 kJ/mol):

C=Cc1cc(C(=O)O)[nH]n1: 92
Cc1nccc(C(=O)O)n1: 0
O=C(O)Cc1ccncn1: 19
O=Cc1nccc(CO)n1: 123
CC(=O)c1nccc(O)n1: 47
COC(=O)c1ccncn1: 78
C=Cc1ccc([N+](=O)[O-])[nH]1: 376
CC(=O)Oc1ccncn1: 49

C16H22N4O2 (±4 kJ/mol):

CCO[C@@H](C(=O)c1ccc(N(C)C)c(NC)c1)c1c[nH]cn1: 0
C=C[C@@H](NC1(C=C)CCC1)[C@H]1C[C@@H](C(=O)OC)c2nn[nH]c21: 212

C7H10O3 (±1.9 kJ/mol):

C=C(/C=C/CCO)C(=O)O: 28
C=C[C@@H](O)OC/C=C/C=O: 142
C=C(/C=C/OC)OC(C)=O: 88
C=C[C@@H](OC(C)=O)C(C)=O: 0
C=C(/C=C/CO)OC(C)=O: 66
C=CCOC/C=C/C(=O)O: 79
C=C(C)CO/C=C/C(=O)O: 40
C=COCC(=C)CC(=O)O: 61
C=C[C@@H](OC(C)=O)[C@@H]1CO1: 120
C=C(/C=C/C(=O)OC)OC: 79
C=CCO[C@@H](C=C)C(=O)O: 94
C=COCC(=C)C(=O)OC: 103

C13H26 (±1 kJ/mol):

CC[C@@H]1CC[C@@H](CC)[C@H](C(C)C)C1: 0
CC[C@@H]1CC[C@H](CC)[C@@H](C(C)C)C1: 7
CC[C@@H]1CC[C@H](CC)[C@H](C(C)C)C1: 4
CC[C@@H]1CC[C@@H](CC)[C@@H](C(C)C)C1: 17

C7H11F3N2O3 (±1 kJ/mol):

NC(=O)[C@@H]1CCCN[C@@]1(O)OC(F)(F)F: 0
NC(=O)[C@@H]1CCCN[C@]1(O)OC(F)(F)F: 5